# Conformers, calculated (isolated molecules, atoms numbered as in the SMILES, hydrogens last, from a machine-learned potential, ±0.004 eV)

## Nc1ccc(/C=C/C=C\C=C/CCO)cc1

{"conformer": "1", "shape": "H17-N1-C2-C3 27°; C4-C5-C6-C7 3°; C6-C7-C8-C9 -179°; C8-C9-C10-C11 178°; C10-C11-C12-C13 97°", "relative_energy_ev": 0.000}
{"conformer": "2", "shape": "H17-N1-C2-C3 26°; C4-C5-C6-C7 3°; C6-C7-C8-C9 -179°; C8-C9-C10-C11 179°; C10-C11-C12-C13 -84°", "relative_energy_ev": 0.061}
{"conformer": "3", "shape": "H17-N1-C2-C3 -157°; C4-C5-C6-C7 -2°; C6-C7-C8-C9 179°; C8-C9-C10-C11 179°; C10-C11-C12-C13 97°", "relative_energy_ev": 0.076}
{"conformer": "4", "shape": "H17-N1-C2-C3 -157°; C4-C5-C6-C7 -179°; C6-C7-C8-C9 175°; C8-C9-C10-C11 -52°; C10-C11-C12-C13 -125°", "relative_energy_ev": 0.158}

## C[C@H]1CO[C@H]([N+](=O)[O-])C1

{"conformer": "1", "shape": "O4-C5-N6-O7 -24°", "relative_energy_ev": 0.000}
{"conformer": "2", "shape": "O4-C5-N6-O7 152°", "relative_energy_ev": 0.038}

## O=C(O)C[C@H]1C(=O)NC(=O)[C@H]1c1ccccc1

{"conformer": "1", "shape": "O1-C2-O3-H18 0°; O1-C2-C4-C5 -7°; C2-C4-C5-C6 170°; C9-C11-C12-C13 42°", "relative_energy_ev": 0.000}
{"conformer": "2", "shape": "O1-C2-O3-H18 0°; O1-C2-C4-C5 9°; C2-C4-C5-C6 -57°; C9-C11-C12-C13 23°", "relative_energy_ev": 0.046}
{"conformer": "3", "shape": "O1-C2-O3-H18 1°; O1-C2-C4-C5 161°; C2-C4-C5-C6 173°; C9-C11-C12-C13 -138°", "relative_energy_ev": 0.099}
{"conformer": "4", "shape": "O1-C2-O3-H18 -1°; O1-C2-C4-C5 31°; C2-C4-C5-C6 77°; C9-C11-C12-C13 -133°", "relative_energy_ev": 0.104}